Tautomers (calculated, isolated molecules, 298.15 K, ±0.6 kcal/mol)

tautomer A,tautomer B,ΔH (A to B) (kcal/mol),ΔG (A to B) (kcal/mol)
C=C(O)NC(O)(C#N)CC(F)(F)F,CC(=O)NC(O)(C#N)CC(F)(F)F,-25.1,-25.8
CC(O)=NC(O)(C#N)CC(F)(F)F,CC(=O)NC(O)(C#N)CC(F)(F)F,-12.6,-13.1
CC(C)(C)N1CCC(=C(O)OCCN)N1,CC(C)(C)N1CCC(C(=O)OCCN)N1,-24.5,-25.0
CC#CC=C(N)c1ccccc1,CC#CCC(=N)c1ccccc1,3.5,3.6
CC=C1NC=CC=C1C(F)(F)F,CCc1ncccc1C(F)(F)F,-20.2,-19.6